## Enthalpies of isomers (computed, gas phase, 298.15 K)

### C11H12O2 (±0.6 kcal/mol)

isomer: enthalpy above the lowest of these (kcal/mol)
C=CCC(=O)c1cccc(OC)c1: 0.0
C/C(=C\Oc1ccccc1)[C@H]1CO1: 24.0

### C10H15ClF3N3O4 (±0.3 kcal/mol)

O=C(O)N1C[C@H](Cl)[C@H](O[C@@H]2CNCN2)[C@@H](OC(F)(F)F)C1: 0.0
O=C(O)N1C[C@H](Cl)[C@H](O[C@@H]2CNCN2)[C@H](OC(F)(F)F)C1: 1.3
O=C(O)N1C[C@H](Cl)[C@H](O[C@H]2CNCN2)[C@H](OC(F)(F)F)C1: 2.2
O=C(O)N1C[C@H](Cl)[C@H](O[C@H]2CNCN2)[C@@H](OC(F)(F)F)C1: 2.7

### C14H19NO3 (±0.3 kcal/mol)

O=C([C@H](O)c1ccoc1)[C@]12CCCCN[C@H]1CC2: 0.0
O=C([C@H](O)c1ccoc1)[C@@]12CCCCN[C@@H]1CC2: 0.9
O=C([C@H](O)c1ccoc1)[C@@]12CCCCN[C@H]1CC2: 3.5
O=C([C@H](O)c1ccoc1)[C@]12CCCCN[C@@H]1CC2: 4.7

### C8H10O2 (±0.2 kcal/mol)

CC#C/C=C(\C)OC(C)=O: 0.0
CC#C/C=C(/C)OC(C)=O: 0.1

### C13H9N5OS2 (±0.9 kcal/mol)

O=C(Cc1nnsn1)[C@H]1Cc2nc3ccccc3nc2S1: 0.0
C#Cc1ccccc1[C@H](O)c1nn[nH]c1Sc1ncsn1: 54.6

### C11H17N3 (±0.6 kcal/mol)

C=Cc1nc(C(C)C)cc(N(C)C)n1: 0.0
C=C[C@H]1CCN[C@@H](Cc2c[nH]cn2)C1: 4.6
c1cnc(C[C@H]2CCCCNC2)cn1: 6.8
CC(C)[C@]1(N)CCc2nnccc2C1: 7.4
C[C@H]1CC[C@H](CN)Cc2ccnnc21: 11.5
C[C@H]1CC[C@@H]([C@H](C)c2cnncn2)C1: 15.7
NN[C@H]1CCC[C@@H]1Cc1ccccn1: 16.0
C=CNNc1cnc(C)cc1C(C)C: 25.6

### C10H12N2O3 (±0.7 kcal/mol)

NC(=O)C[C@H](C(=O)O)c1ccc(N)cc1: 0.0
NC(=O)[C@H](N)C(=O)OCc1ccccc1: 15.1
CN(C)CC(=O)c1cccc([N+](=O)[O-])c1: 107.4

### C14H12FNOS (±0.8 kcal/mol)

O=C(Cc1ccncc1)SCc1ccc(F)cc1: 0.0
Fc1ccc(CC(=S)OCc2ccncc2)cc1: 13.4